Calculated positions (Å), a relaxed molecule. Atoms in the order of the SMILES, hydrogens last

CC(=O)C[C@H](OC(F)(F)F)C(=O)O:

20
CC(=O)C[C@H](OC(F)(F)F)C(=O)O
C -1.623 2.562 -0.712
C -1.406 1.129 -0.324
O -2.218 0.258 -0.545
C -0.104 0.808 0.387
C 0.316 -0.615 0.105
O 1.478 -0.954 0.877
C 1.274 -1.841 1.863
F 0.846 -3.020 1.414
F 0.360 -1.412 2.744
F 2.416 -2.019 2.497
C 0.690 -0.780 -1.361
O 0.607 0.098 -2.177
O 1.105 -2.021 -1.629
H -0.911 2.814 -1.499
H -1.423 3.220 0.134
H -2.637 2.704 -1.073
H -0.271 0.922 1.460
H 0.680 1.502 0.092
H -0.501 -1.303 0.317
H 1.325 -2.049 -2.569